**Computed isomers of C8H14O4 (gas phase, 298.15 K, machine-learned potential, ±0.9 kJ/mol)**

{"isomer": "COC/C=C/C(=O)OCCOC", "enthalpy_above_the_lowest_of_these_kj_per_mol": 0}
{"isomer": "COC/C=C\\C(=O)OCCOC", "enthalpy_above_the_lowest_of_these_kj_per_mol": 5}